Reaction energies (calculated, isolated molecules, 298.15 K, machine-learned potential, ±0.6 kcal/mol)

reaction                                                                  heat of reaction (kcal/mol)
COCC#CCCl + O -> COCC#CCO + Cl                                            4.9
COCC#CCCl + ClCl -> ClCC#CCOCCl + Cl                                      -32.2
COCC#CCCl + ClCl -> COC(Cl)C#CCCl + Cl                                    -30.1
COCC#CCCl + C -> C#CCOC + CCCl                                            2.5
COCC#CCCl + C -> C#CCCl + CCOC                                            3.8
COCC#CCCl + [H][H] -> COCC=CCCl                                           -43.4
CC(C)c1cc(F)n[nH]1 + O[N+](=O)[O-] -> CC(C)c1[nH]nc(F)c1[N+](=O)[O-] + O  -25.8
CC(C)c1cc(F)n[nH]1 + ClCl -> CC(C)(Cl)c1cc(F)n[nH]1 + Cl                  -31.6
CC(C)c1cc(F)n[nH]1 + C -> CCC + Cc1cc(F)n[nH]1                            3.7
CC(C)c1cc(F)n[nH]1 + ClCl -> CC(CCl)c1cc(F)n[nH]1 + Cl                    -28.5
CC(C)c1cc(F)n[nH]1 + ClCl -> CC(C)c1[nH]nc(F)c1Cl + Cl                    -25.0